Conformers (computed, isolated molecules, atoms numbered as in the SMILES, hydrogens last, machine-learned potential, ±0.4 kJ/mol):

**C1CC[C@@H]2CNCC[C@H]2CNC1**

conformer  shape                                      relative energy (kJ/mol)
1          C3 on C4 equatorial; C10 on C9 equatorial  0.00
2          C3 on C4 equatorial; C10 on C9 equatorial  4.26
3          C3 on C4 equatorial; C10 on C9 equatorial  9.99
4          differs in other angles                    24.70

**C1CC[C@@H]2CNCC[C@@H]2COC1**

conformer  shape                                 relative energy (kJ/mol)
1          C3 on C4 equatorial; C10 on C9 axial  0.00
2          differs in other angles               6.92
3          differs in other angles               8.64
4          differs in other angles               9.39
5          differs in other angles               14.49

**C1CC[C@@H]2CNCC[C@H]2COC1**

conformer  shape                                      relative energy (kJ/mol)
1          C3 on C4 equatorial; C10 on C9 equatorial  0.00
2          C3 on C4 equatorial; C10 on C9 equatorial  10.46
3          differs in other angles                    19.53
4          differs in other angles                    24.37

**C1CC[C@@H]2CNCC[C@@H]2OC1**

conformer  shape                                 relative energy (kJ/mol)
1          C3 on C4 equatorial; O10 on C9 axial  0.00
2          differs in other angles               12.46
3          differs in other angles               14.08
4          differs in other angles               26.48
5          differs in other angles               26.51

**C1CC[C@@H]2CNCC[C@H]2OC1**

conformer  shape                                      relative energy (kJ/mol)
1          C3 on C4 equatorial; O10 on C9 equatorial  0.00
2          differs in other angles                    23.21
3          differs in other angles                    27.83
4          differs in other angles                    29.97

**C1CC[C@@H]2CNCC[C@@H]3CCCCO[C@@H]3[C@@H]2NC1**

conformer  shape                             relative energy (kJ/mol)
1          hydrogen bond N17-H···O14 2.05 Å  0.00
2          hydrogen bond N17-H···O14 2.10 Å  0.41
3          differs in other angles           8.15
4          hydrogen bond N6-H···O14 2.14 Å   8.96
5          differs in other angles           10.43